Calculated electron affinities of radicals (isolated molecules, 298.15 K, ±0.02 eV)

radical: anion; electron affinity (eV)
CCC=Cc1cccc(C([NH])=O)c1: CCC=Cc1cccc(C([NH-])=O)c1; 3.071